Computed bond strengths of C#COC(F)(F)F (trifluoromethoxyacetylene) (gas phase, 298.15 K, ±0.4 kcal/mol)

bond  radicals formed                       bond dissociation enthalpy (kcal/mol)
C-O   C#C[O] + F[C](F)F                     62.9
C-O   [C]#C + [O]C(F)(F)F                   118.2
C-F   C#CO[C](F)F + [F] (fluorine atom)     127.9
C-H   [C]#COC(F)(F)F + [H] (hydrogen atom)  131.1